Bond dissociation enthalpies of BrC1CCCC1C1CC1 (computed, gas phase, 298.15 K, machine-learned potential, ±0.5 kcal/mol)

{"bond": "C-Br", "radicals_formed": "[Br] + [CH]1CCCC1C1CC1", "bond_dissociation_enthalpy_kcal_per_mol": 69.7}
{"bond": "C-C", "radicals_formed": "BrC1[CH]CCC1 + [CH]1CC1", "bond_dissociation_enthalpy_kcal_per_mol": 92.6}
{"bond": "C-H", "radicals_formed": "Br[C]1CCCC1C1CC1 + [H]", "bond_dissociation_enthalpy_kcal_per_mol": 96.4}
{"bond": "C-H", "radicals_formed": "BrC1[CH]CCC1C1CC1 + [H]", "bond_dissociation_enthalpy_kcal_per_mol": 95.8}
{"bond": "C-H", "radicals_formed": "BrC1C[CH]CC1C1CC1 + [H]", "bond_dissociation_enthalpy_kcal_per_mol": 97.0}
{"bond": "C-H", "radicals_formed": "BrC1CC[CH]C1C1CC1 + [H]", "bond_dissociation_enthalpy_kcal_per_mol": 97.4}
{"bond": "C-H", "radicals_formed": "BrC1CCC[C]1C1CC1 + [H]", "bond_dissociation_enthalpy_kcal_per_mol": 88.6}
{"bond": "C-H", "radicals_formed": "BrC1CCCC1[C]1CC1 + [H]", "bond_dissociation_enthalpy_kcal_per_mol": 107.1}
{"bond": "C-H", "radicals_formed": "BrC1CCCC1C1[CH]C1 + [H]", "bond_dissociation_enthalpy_kcal_per_mol": 108.9}